Bond dissociation enthalpies, calculated (isolated molecules, 298.15 K, from a machine-learned potential, ±0.02 eV)

CSN1CCC(S(C)(=O)=O)CC1=O

bond	radicals formed	bond dissociation enthalpy (eV)
C-S	[CH3] + CS(=O)(=O)C1CCN([S])C(=O)C1	2.881
N-S	C[S] + CS(=O)(=O)C1CC[N]C(=O)C1	3.090
C-S	CSN1CC[CH]CC1=O + C[S](=O)=O	3.085
C-S	CSN1CCC([S](=O)=O)CC1=O + [CH3]	3.104
C-H	[CH2]SN1CCC(S(C)(=O)=O)CC1=O + [H]	4.158
C-H	CSN1[CH]CC(S(C)(=O)=O)CC1=O + [H]	4.022
C-H	CSN1C[CH]C(S(C)(=O)=O)CC1=O + [H]	4.273
C-H	CSN1CC[C](S(C)(=O)=O)CC1=O + [H]	4.233
C-H	[CH2]S(=O)(=O)C1CCN(SC)C(=O)C1 + [H]	4.548
C-H	CSN1CCC(S(C)(=O)=O)[CH]C1=O + [H]	4.068

CSN1CCC(c2ccccc2)CC1=O

bond	radicals formed	bond dissociation enthalpy (eV)
C-S	[CH3] + O=C1CC(c2ccccc2)CCN1[S]	2.868
N-S	C[S] + O=C1CC(c2ccccc2)CC[N]1	3.074
C-C	CSN1CC[CH]CC1=O + [c]1ccccc1	4.440
C-H	[CH2]SN1CCC(c2ccccc2)CC1=O + [H]	4.155
C-H	CSN1[CH]CC(c2ccccc2)CC1=O + [H]	4.018
C-H	CSN1C[CH]C(c2ccccc2)CC1=O + [H]	4.343
C-H	CSN1CC[C](c2ccccc2)CC1=O + [H]	3.795
C-H	CSN1CCC(c2[c]cccc2)CC1=O + [H]	4.860
C-H	CSN1CCC(c2c[c]ccc2)CC1=O + [H]	4.884
C-H	CSN1CCC(c2cc[c]cc2)CC1=O + [H]	4.902
C-H	CSN1CCC(c2ccccc2)[CH]C1=O + [H]	4.069

CSN1CCCCC1=O

bond	radicals formed	bond dissociation enthalpy (eV)
C-S	[CH3] + O=C1CCCCN1[S]	2.841
N-S	C[S] + O=C1CCCC[N]1	3.040
C-H	[CH2]SN1CCCCC1=O + [H]	4.141
C-H	CSN1[CH]CCCC1=O + [H]	3.996
C-H	CSN1C[CH]CCC1=O + [H]	4.329
C-H	CSN1CC[CH]CC1=O + [H]	4.299
C-H	CSN1CCC[CH]C1=O + [H]	4.039

N#CC1CCN(Br)C(=O)C1

bond	radicals formed	bond dissociation enthalpy (eV)
C-C	[C]#N + O=C1C[CH]CCN1Br	5.095
Br-N	N#CC1CC[N]C(=O)C1 + [Br]	2.342
C-H	N#C[C]1CCN(Br)C(=O)C1 + [H]	3.931
C-H	N#CC1[CH]CN(Br)C(=O)C1 + [H]	4.390
C-H	N#CC1C[CH]N(Br)C(=O)C1 + [H]	4.022
C-H	N#CC1[CH]C(=O)N(Br)CC1 + [H]	4.171

N#CC1CCN(C(=O)O)C(=O)C1

bond	radicals formed	bond dissociation enthalpy (eV)
C-C	[C]#N + O=C(O)N1CC[CH]CC1=O	5.009
C-N	N#CC1CC[N]C(=O)C1 + O=[C]O	4.523
C-O	N#CC1CCN([C]=O)C(=O)C1 + [OH]	4.909
C-H	N#C[C]1CCN(C(=O)O)C(=O)C1 + [H]	3.937
C-H	N#CC1[CH]CN(C(=O)O)C(=O)C1 + [H]	4.364
C-H	N#CC1C[CH]N(C(=O)O)C(=O)C1 + [H]	4.099
O-H	N#CC1CCN(C([O])=O)C(=O)C1 + [H]	4.905
C-H	N#CC1[CH]C(=O)N(C(=O)O)CC1 + [H]	4.103

N#CC1CCN(C(F)(F)F)C(=O)C1

bond	radicals formed	bond dissociation enthalpy (eV)
C-C	[C]#N + O=C1C[CH]CCN1C(F)(F)F	5.088
C-N	N#CC1CC[N]C(=O)C1 + F[C](F)F	4.283
C-F	N#CC1CCN([C](F)F)C(=O)C1 + [F]	5.390
C-H	N#C[C]1CCN(C(F)(F)F)C(=O)C1 + [H]	3.909
C-H	N#CC1[CH]CN(C(F)(F)F)C(=O)C1 + [H]	4.388
C-H	N#CC1C[CH]N(C(F)(F)F)C(=O)C1 + [H]	4.067
C-H	N#CC1[CH]C(=O)N(C(F)(F)F)CC1 + [H]	4.139